# Bonds broken and formed (computed, gas phase, 298.15 K, bond dissociation enthalpies in kJ/mol, ±2 kJ/mol)

C=CC1CCCC1Br + N (ammonia) -> NC1CCCC1Br + C=C (ethylene)
Broken: C-C in C=CC1CCCC1Br 394.0, N-H in N (ammonia) 448.6
Formed: C-N in NC1CCCC1Br 340.7, C-H in C=C (ethylene) 462.1
ΔH = 842.6 - 802.8 = 39.8 kJ/mol

C=CC1CCCC1C=C + N (ammonia) -> C=CC1CCCC1N + C=C (ethylene)
Broken: C-C in C=CC1CCCC1C=C 409.3, N-H in N (ammonia) 448.6
Formed: C-N in C=CC1CCCC1N 354.1, C-H in C=C (ethylene) 462.1
ΔH = 857.9 - 816.2 = 41.7 kJ/mol